Calculated conformers (gas phase, atoms numbered as in the SMILES, hydrogens last, machine-learned potential, ±0.4 kJ/mol)

**C#CC=C=CCOC**

| conformer | shape | energy above the lowest (kJ/mol) |
| --- | --- | --- |
| 1 | C4-C5-C6-O7 -122°; C5-C6-O7-C8 70° | 0.00 |
| 2 | C4-C5-C6-O7 126°; C5-C6-O7-C8 178° | 2.11 |

16
C#CC=C=CCOC conformer 1, 0.00 kJ/mol
C -2.86 2.14 -2.33
C -1.78 1.73 -1.97
C -0.49 1.29 -1.55
C -0.28 0.14 -0.96
C -0.09 -1.00 -0.34
C -0.15 -1.13 1.16
O 1.05 -1.63 1.71
C 2.10 -0.69 1.64
H -3.81 2.48 -2.65
H 0.35 1.95 -1.74
H 0.14 -1.89 -0.91
H -0.41 -0.17 1.61
H -0.92 -1.86 1.43
H 1.82 0.24 2.15
H 2.37 -0.46 0.60
H 2.96 -1.13 2.14

16
C#CC=C=CCOC conformer 2, 2.11 kJ/mol
C 0.05 4.42 -0.84
C 0.56 3.42 -0.40
C 1.21 2.26 0.12
C 0.55 1.21 0.56
C -0.09 0.15 0.98
C -0.48 -0.98 0.08
O 0.02 -2.17 0.64
C -0.35 -3.29 -0.14
H -0.41 5.29 -1.23
H 2.29 2.25 0.14
H -0.38 0.08 2.02
H -1.57 -1.03 0.00
H -0.08 -0.82 -0.92
H 0.06 -4.17 0.35
H -1.44 -3.39 -0.21
H 0.06 -3.22 -1.15

**C(=C/[C@@H]1CO1)/C1CCC1**

| conformer | shape | energy above the lowest (kJ/mol) |
| --- | --- | --- |
| 1 | C1-C2-C3-C4 -151°; C2-C1-C6-C7 126° | 0.00 |
| 2 | C1-C2-C3-C4 100°; C2-C1-C6-C7 133° | 1.98 |
| 3 | C1-C2-C3-C4 -146°; C2-C1-C6-C7 170° | 3.87 |
| 4 | C1-C2-C3-C4 99°; C2-C1-C6-C7 138° | 7.04 |

**C(=C\[C@@H]1CO1)/C1CCC1**

| conformer | shape | energy above the lowest (kJ/mol) |
| --- | --- | --- |
| 1 | C1-C2-C3-C4 -153°; C2-C1-C6-C7 128° | 0.00 |
| 2 | C1-C2-C3-C4 -153°; C2-C1-C6-C7 116° | 1.07 |
| 3 | C1-C2-C3-C4 70°; C2-C1-C6-C7 -10° | 4.55 |
| 4 | C1-C2-C3-C4 70°; C2-C1-C6-C7 116° | 4.57 |
| 5 | C1-C2-C3-C4 -85°; C2-C1-C6-C7 -128° | 13.39 |

**CP(C)(=O)[C@@H]1CCCO1**

| conformer | shape | energy above the lowest (kJ/mol) |
| --- | --- | --- |
| 1 | C1-P2-C5-C6 68° | 0.00 |
| 2 | C1-P2-C5-C6 -76° | 1.22 |
| 3 | C1-P2-C5-C6 -45° | 14.36 |
| 4 | C1-P2-C5-C6 66° | 14.37 |

**O=C(Oc1ccc2ccccc2c1)c1cnnc(Br)c1**

| conformer | shape | energy above the lowest (kJ/mol) |
| --- | --- | --- |
| 1 | O1-C2-O3-C4 -1°; C2-O3-C4-C5 -63°; O1-C2-C14-C15 -179° | 0.00 |
| 2 | O1-C2-O3-C4 1°; C2-O3-C4-C5 68°; O1-C2-C14-C15 -177° | 0.04 |
| 3 | O1-C2-O3-C4 0°; C2-O3-C4-C5 71°; O1-C2-C14-C15 3° | 0.31 |
| 4 | O1-C2-O3-C4 0°; C2-O3-C4-C5 -107°; O1-C2-C14-C15 -180° | 1.30 |
| 5 | O1-C2-O3-C4 -151°; C2-O3-C4-C5 -136°; O1-C2-C14-C15 31° | 24.51 |

**C/C=C/C=C/C1CC1**

| conformer | shape | energy above the lowest (kJ/mol) |
| --- | --- | --- |
| 1 | C2-C3-C4-C5 -179°; C4-C5-C6-C7 22° | 0.00 |
| 2 | C2-C3-C4-C5 34°; C4-C5-C6-C7 -24° | 13.63 |